Geometry and vibrations, calculated (gas phase, Å, at the energy minimum)

CCN1CCC(C(C)(C)C)CC1, C11H23N

35
C11H23N
C 4.3917 -0.4239 0.4546
C 3.3209 -0.9723 -0.4717
N 1.9659 -0.6998 -0.0119
C 1.6490 0.7189 -0.0794
C 0.2539 0.9986 0.4573
C -0.8085 0.2172 -0.3151
C -2.2596 0.4881 0.1502
C -2.4924 0.0730 1.6030
C -3.2361 -0.2814 -0.7416
C -2.5733 1.9791 0.0094
C -0.4105 -1.2585 -0.3021
C 1.0082 -1.4477 -0.8125
H 4.2180 -0.7661 1.4736
H 4.4188 0.6640 0.4570
H 5.3723 -0.7736 0.1338
H 3.4715 -0.5814 -1.4928
H 3.4260 -2.0567 -0.5307
H 1.7209 1.0779 -1.1234
H 2.3804 1.2735 0.5056
H 0.0715 2.0717 0.3972
H 0.2300 0.7158 1.5118
H -0.7606 0.5543 -1.3603
H -2.3199 -0.9927 1.7506
H -1.8461 0.6211 2.2880
H -3.5253 0.2826 1.8853
H -4.2625 0.0004 -0.5024
H -3.1509 -1.3584 -0.6031
H -3.0627 -0.0577 -1.7961
H -3.6274 2.1608 0.2238
H -2.3710 2.3265 -1.0056
H -1.9883 2.5845 0.7002
H -1.0831 -1.8505 -0.9230
H -0.4638 -1.6501 0.7158
H 1.0599 -1.1344 -1.8719
H 1.2833 -2.5027 -0.7735

Frequencies (harmonic, cm-1): 29, 57, 93, 160, 183, 218, 243, 251, 258, 268, 274, 299, 325, 343, 377, 406, 439, 448, 470, 495, 510, 585, 772, 790, 815, 824, 860, 944, 948, 955, 956, 957, 969, 1002, 1029, 1045, 1051, 1079, 1106, 1125, 1137, 1154, 1184, 1189, 1215, 1231, 1266, 1285, 1287, 1292, 1326, 1335, 1339, 1357, 1378, 1388, 1398, 1400, 1402, 1406, 1421, 1429, 1438, 1478, 1488, 1491, 1493, 1494, 1497, 1502, 1502, 1510, 1513, 1517, 1522, 1527, 2890, 2895, 2918, 2973, 3024, 3026, 3033, 3041, 3045, 3046, 3062, 3069, 3093, 3094, 3095, 3095, 3099, 3105, 3114, 3116, 3118, 3121, 3129
Zero-point energy: 8.924 eV
Entropy at 298.15 K (vibrations below 60 cm^-1 counted as 60): 473.1 J/(mol K)
Rotational constants (GHz): 2.128, 0.456, 0.422

CCN1CCC(C=O)CC1, C8H15NO

25
C8H15NO
C -0.4842 -3.0361 1.1346
C 0.5428 -1.9180 1.1497
N 0.0253 -0.6512 0.6479
C 0.9741 0.4200 0.9247
C 0.4250 1.7717 0.5026
C 0.0699 1.7560 -0.9728
C -0.5404 3.0445 -1.4493
O -0.7101 4.0227 -0.7629
C -0.8680 0.5857 -1.2716
C -0.2588 -0.7160 -0.7779
H -0.0879 -3.9075 1.6541
H -1.3954 -2.7174 1.6383
H -0.7405 -3.3494 0.1245
H 1.4392 -2.2240 0.5839
H 0.8631 -1.7456 2.1779
H 1.1805 0.4198 1.9951
H 1.9327 0.2338 0.4065
H 1.1530 2.5551 0.7124
H -0.4705 1.9985 1.0824
H 0.9795 1.6098 -1.5717
H -0.8511 3.0490 -2.5124
H -1.8198 0.7463 -0.7605
H -1.0697 0.5138 -2.3422
H -0.9526 -1.5336 -0.9632
H 0.6638 -0.9280 -1.3501

Frequencies (harmonic, cm-1): 55, 86, 111, 168, 209, 242, 262, 276, 345, 383, 414, 456, 480, 558, 704, 779, 800, 819, 826, 936, 953, 960, 986, 1011, 1056, 1080, 1106, 1126, 1151, 1164, 1181, 1184, 1231, 1281, 1282, 1305, 1319, 1332, 1352, 1375, 1379, 1399, 1408, 1420, 1426, 1439, 1479, 1493, 1495, 1502, 1503, 1510, 1523, 1778, 2893, 2900, 2901, 2922, 2986, 3036, 3047, 3056, 3066, 3079, 3086, 3101, 3107, 3123, 3130
Zero-point energy: 6.108 eV
Entropy at 298.15 K (vibrations below 60 cm^-1 counted as 60): 414.9 J/(mol K)
Rotational constants (GHz): 3.564, 0.671, 0.605

CCN1CCC(Cc2ccccc2)CC1, C14H21N

36
C14H21N
C 3.6512 -0.3593 3.4067
C 3.1400 -0.9236 2.0928
N 1.8101 -0.4454 1.7395
C 1.8146 0.9758 1.4210
C 0.4085 1.4700 1.1248
C -0.2220 0.6935 -0.0238
C -1.6587 1.1540 -0.2821
C -2.2689 0.5190 -1.5010
C -3.1871 -0.5242 -1.3955
C -3.7132 -1.1313 -2.5322
C -3.3253 -0.7012 -3.7954
C -2.4099 0.3403 -3.9144
C -1.8889 0.9427 -2.7760
C -0.1363 -0.7971 0.2798
C 1.2890 -1.2045 0.6102
H 3.8570 0.7074 3.3436
H 2.9192 -0.5228 4.1963
H 4.5806 -0.8540 3.6860
H 3.0772 -2.0097 2.1739
H 3.8609 -0.7056 1.2860
H 2.4664 1.1727 0.5491
H 2.2263 1.5260 2.2648
H 0.4373 2.5364 0.8896
H -0.2031 1.3464 2.0229
H 0.3654 0.8885 -0.9297
H -2.2654 0.9244 0.5977
H -1.6624 2.2410 -0.3978
H -3.4937 -0.8629 -0.4140
H -4.4273 -1.9366 -2.4300
H -3.7354 -1.1682 -4.6795
H -2.1054 0.6845 -4.8930
H -1.1803 1.7559 -2.8748
H -0.4969 -1.3819 -0.5682
H -0.7766 -1.0255 1.1372
H 1.3273 -2.2637 0.8678
H 1.9257 -1.0610 -0.2823

Frequencies (harmonic, cm-1): 33, 38, 51, 83, 104, 181, 195, 222, 249, 272, 303, 350, 369, 402, 411, 435, 460, 492, 509, 597, 603, 629, 711, 759, 782, 811, 824, 827, 841, 859, 916, 926, 959, 965, 986, 1001, 1003, 1009, 1019, 1050, 1058, 1081, 1100, 1109, 1123, 1135, 1153, 1172, 1183, 1184, 1198, 1204, 1229, 1236, 1280, 1293, 1306, 1320, 1330, 1343, 1349, 1358, 1372, 1377, 1396, 1398, 1408, 1419, 1436, 1477, 1485, 1489, 1493, 1495, 1502, 1502, 1510, 1522, 1533, 1632, 1654, 2892, 2899, 2919, 2995, 3022, 3023, 3028, 3046, 3063, 3069, 3071, 3075, 3083, 3098, 3122, 3130, 3165, 3170, 3184, 3194, 3206
Zero-point energy: 8.836 eV
Entropy at 298.15 K (vibrations below 60 cm^-1 counted as 60): 494.8 J/(mol K)
Rotational constants (GHz): 1.761, 0.241, 0.232

CCN1CCC(N(C)C)CC1, C9H20N2

31
C9H20N2
C 1.4796 -3.8411 -0.0395
C 1.1216 -2.7668 0.9721
N 0.9327 -1.4520 0.3741
C -0.2555 -1.4093 -0.4633
C -0.4300 -0.0495 -1.1197
C -0.5098 1.0707 -0.0881
N -0.5672 2.3869 -0.7279
C -0.6512 3.4539 0.2574
C -1.7044 2.4949 -1.6285
C 0.6986 0.9529 0.8346
C 0.8193 -0.4445 1.4165
H 1.7517 -4.7605 0.4774
H 2.3253 -3.5199 -0.6454
H 0.6496 -4.0742 -0.7036
H 1.9331 -2.6754 1.6957
H 0.2230 -3.0687 1.5373
H -1.1547 -1.6495 0.1347
H -0.1717 -2.1687 -1.2384
H 0.4162 0.1485 -1.7811
H -1.3325 -0.0858 -1.7287
H -1.4242 0.9162 0.5188
H -0.7798 4.4029 -0.2592
H -1.5012 3.3204 0.9465
H 0.2616 3.5167 0.8422
H -1.5925 1.8291 -2.4790
H -1.7578 3.5129 -2.0092
H -2.6593 2.2662 -1.1271
H 1.5966 1.1889 0.2599
H 0.6312 1.6587 1.6615
H 1.7065 -0.5037 2.0478
H -0.0545 -0.6503 2.0621

Frequencies (harmonic, cm-1): 52, 63, 95, 166, 186, 222, 239, 249, 271, 298, 325, 353, 407, 434, 457, 482, 494, 508, 595, 791, 812, 827, 850, 907, 956, 962, 1012, 1019, 1063, 1066, 1099, 1105, 1113, 1126, 1142, 1155, 1180, 1185, 1193, 1213, 1270, 1281, 1287, 1299, 1321, 1332, 1348, 1357, 1379, 1394, 1400, 1410, 1422, 1439, 1441, 1472, 1480, 1494, 1496, 1499, 1502, 1502, 1507, 1510, 1512, 1522, 1526, 2869, 2891, 2898, 2918, 2927, 2934, 3045, 3046, 3047, 3062, 3073, 3090, 3093, 3097, 3102, 3105, 3122, 3129, 3141, 3144
Zero-point energy: 7.861 eV
Entropy at 298.15 K (vibrations below 60 cm^-1 counted as 60): 448.0 J/(mol K)
Rotational constants (GHz): 2.790, 0.540, 0.473

CCN1CCC(S)CC1, C7H15NS

24
C7H15NS
C 1.1347 -2.7758 -0.8291
C 1.1275 -1.3171 -1.2496
N 0.1510 -0.5128 -0.5254
C 0.5125 -0.3624 0.8773
C -0.5538 0.4130 1.6371
C -0.7748 1.7797 1.0070
S -2.0448 2.7503 1.8677
C -1.0613 1.6244 -0.4789
C 0.0283 0.7991 -1.1457
H 0.1285 -3.1879 -0.8849
H 1.5067 -2.9120 0.1845
H 1.7815 -3.3479 -1.4930
H 0.8692 -1.2552 -2.3075
H 2.1392 -0.8901 -1.1430
H 0.6266 -1.3485 1.3232
H 1.4845 0.1567 0.9715
H -1.4902 -0.1487 1.6060
H -0.2654 0.5221 2.6825
H 0.1310 2.3804 1.1334
H -3.0558 1.9083 1.6196
H -2.0200 1.1164 -0.6057
H -1.1364 2.6028 -0.9530
H 0.9871 1.3471 -1.0929
H -0.2059 0.6583 -2.2012

Frequencies (harmonic, cm-1): 66, 99, 181, 197, 211, 254, 274, 285, 326, 384, 429, 456, 489, 560, 732, 784, 815, 825, 903, 920, 946, 960, 1000, 1040, 1059, 1104, 1124, 1137, 1161, 1180, 1183, 1224, 1269, 1280, 1302, 1323, 1325, 1346, 1374, 1378, 1387, 1399, 1419, 1436, 1476, 1490, 1494, 1502, 1502, 1510, 1522, 2693, 2895, 2901, 2923, 3030, 3040, 3045, 3047, 3065, 3076, 3098, 3101, 3102, 3123, 3131
Zero-point energy: 5.847 eV
Entropy at 298.15 K (vibrations below 60 cm^-1 counted as 60): 406.5 J/(mol K)
Rotational constants (GHz): 3.767, 0.654, 0.589

CN(C)C1CCN(C(C)(C)C)CC1, C11H24N2

37
C11H24N2
C -3.1768 0.7848 2.4106
N -2.9169 -0.0314 1.2353
C -3.5798 -1.3150 1.4014
C -1.4808 -0.1937 0.9989
C -1.2115 -1.0405 -0.2391
C 0.2730 -1.1103 -0.5643
N 0.8250 0.2190 -0.7876
C 2.1947 0.2286 -1.3557
C 3.2396 -0.4149 -0.4373
C 2.1789 -0.5105 -2.6943
C 2.6004 1.6750 -1.6424
C 0.6771 0.9852 0.4426
C -0.7893 1.1514 0.8124
H -2.8407 1.8057 2.2561
H -4.2495 0.8124 2.5918
H -2.6862 0.3872 3.3144
H -3.1280 -1.9197 2.2049
H -3.5512 -1.8886 0.4798
H -4.6246 -1.1435 1.6533
H -1.0184 -0.7004 1.8697
H -1.7512 -0.6047 -1.0825
H -1.5686 -2.0604 -0.0985
H 0.7912 -1.6301 0.2598
H 0.4001 -1.7139 -1.4586
H 3.0059 -1.4610 -0.2396
H 4.2219 -0.3775 -0.9095
H 3.3092 0.1092 0.5157
H 1.3640 -0.1413 -3.3166
H 2.0682 -1.5866 -2.5746
H 3.1207 -0.3392 -3.2145
H 1.8120 2.1825 -2.1977
H 2.8084 2.2383 -0.7347
H 3.5101 1.6834 -2.2422
H 1.1124 1.9717 0.3112
H 1.2029 0.5032 1.2846
H -0.8375 1.7444 1.7252
H -1.3049 1.7011 0.0220

Frequencies (harmonic, cm-1): 20, 56, 57, 153, 176, 205, 218, 230, 254, 258, 270, 277, 310, 331, 350, 353, 395, 434, 452, 472, 473, 484, 498, 519, 586, 741, 823, 829, 848, 908, 926, 942, 954, 961, 987, 1016, 1032, 1044, 1054, 1067, 1097, 1110, 1112, 1141, 1144, 1174, 1190, 1193, 1246, 1249, 1263, 1280, 1287, 1300, 1314, 1324, 1353, 1356, 1377, 1394, 1395, 1405, 1410, 1421, 1433, 1440, 1472, 1479, 1485, 1491, 1496, 1496, 1499, 1505, 1507, 1509, 1512, 1512, 1518, 1525, 1534, 2867, 2915, 2920, 2926, 2934, 3034, 3038, 3043, 3043, 3046, 3089, 3091, 3098, 3101, 3107, 3109, 3115, 3116, 3118, 3123, 3131, 3132, 3140, 3143
Zero-point energy: 9.378 eV
Entropy at 298.15 K (vibrations below 60 cm^-1 counted as 60): 495.0 J/(mol K)
Rotational constants (GHz): 1.881, 0.387, 0.354